# Conformers, calculated (isolated molecules, atoms numbered as in the SMILES, hydrogens last, ±0.1 kcal/mol)

## C[Si](C)(C)[C@@H]1CCC=C[C@@H]1c1ccc(C#N)cc1

conformer: shape | ΔE (kcal/mol)
- 1: C1-Si2-C5-C6 58°; C9-C10-C11-C12 130° | 0.00
- 2: C1-Si2-C5-C6 180°; C9-C10-C11-C12 131° | 0.01
- 3: C1-Si2-C5-C6 -40°; C9-C10-C11-C12 160° | 0.78

## Cc1ccc([C@@H]2C=CCC[C@H]2C#N)cc1

conformer: shape; ΔE (kcal/mol)
- 1: C4-C5-C6-C7 45°; 0.00
- 2: C4-C5-C6-C7 30°; 0.20